# Computed proton affinities (isolated molecules, 298.15 K, from a machine-learned potential, ±2 kJ/mol)

## CSc1cc(Cl)c[nH]1

| ion formed | atom | proton affinity (kJ/mol) |
| --- | --- | --- |
| C[SH+]c1cc(Cl)c[nH]1 | S | 821 |

## CSc1cc(Cl)cnn1

| ion formed | atom | proton affinity (kJ/mol) |
| --- | --- | --- |
| CSc1cc(Cl)cn[nH+]1 | N | 916 |
| CSc1cc(Cl)c[nH+]n1 | N | 911 |
| C[SH+]c1cc(Cl)cnn1 | S | 790 |

## CSc1cc(Cl)nnc1OC(C)N

| ion formed | atom | proton affinity (kJ/mol) |
| --- | --- | --- |
| CSc1cc(Cl)n[nH+]c1OC(C)N | N | 954 |
| CSc1cc(Cl)[nH+]nc1OC(C)N | N | 940 |
| CSc1cc(Cl)nnc1OC(C)[NH3+] | N | 935 |
| C[SH+]c1cc(Cl)nnc1OC(C)N | S | 810 |

## CSc1cc(F)nc(C(C)C)n1

| ion formed | atom | proton affinity (kJ/mol) |
| --- | --- | --- |
| CSc1cc(F)nc(C(C)C)[nH+]1 | N | 917 |
| CSc1cc(F)[nH+]c(C(C)C)n1 | N | 909 |
| C[SH+]c1cc(F)nc(C(C)C)n1 | S | 794 |

## CSc1cc(N)c2[nH]ncc2c1

| ion formed | atom | proton affinity (kJ/mol) |
| --- | --- | --- |
| CSc1cc(N)c2[nH][nH+]cc2c1 | N | 918 |
| C[SH+]c1cc(N)c2[nH]ncc2c1 | S | 863 |
| CSc1cc([NH3+])c2[nH]ncc2c1 | N | 860 |

## CSc1cc(N)c[nH]1

| ion formed | atom | proton affinity (kJ/mol) |
| --- | --- | --- |
| CSc1cc([NH3+])c[nH]1 | N | 904 |
| C[SH+]c1cc(N)c[nH]1 | S | 843 |